**Tautomeric equilibria (calculated, isolated molecules, 298.15 K, machine-learned potential, ±1.6 kJ/mol)**

| tautomer A | tautomer B | ΔH (A to B) (kJ/mol) | ΔG (A to B) (kJ/mol) |
| --- | --- | --- | --- |
| CC(=N)C(O)NCBr | CC(N)C(=O)NCBr | -77.5 | -76.5 |
| C=C(N)C(O)NCBr | CC(N)C(=O)NCBr | -95.0 | -96.9 |
| CC(N)C(O)=NCBr | CC(N)C(=O)NCBr | -62.4 | -62.8 |
| CC(N)=C(O)NCBr | CC(N)C(=O)NCBr | -94.3 | -93.5 |
| CC(=N)C(O)NCCO | CC(N)C(=O)NCCO | -98.9 | -95.2 |
| C=C(N)C(O)NCCO | CC(N)C(=O)NCCO | -118.1 | -116.7 |
| CC(N)C(O)=NCCO | CC(N)C(=O)NCCO | -55.5 | -54.8 |
| CC(N)=C(O)NCCO | CC(N)C(=O)NCCO | -103.3 | -103.6 |